Computed electron affinities of radicals (gas phase, 298.15 K, machine-learned potential, ±0.5 kcal/mol)

radical	anion	electron affinity (kcal/mol)
O=C[CH]Oc1cccc(C2CC2)c1	O=C[CH-]Oc1cccc(C2CC2)c1	44.0
O=C[CH]Oc1cccc(F)c1	O=C[CH-]Oc1cccc(F)c1	47.9
O=C[CH]Oc1cccc(Cl)c1	O=C[CH-]Oc1cccc(Cl)c1	49.1
O=C[CH]Oc1cccc(CO)c1	O=C[CH-]Oc1cccc(CO)c1	50.3
[O]Cc1cccc(OCC=O)c1	O=CCOc1cccc(C[O-])c1	55.2